# Computed electron affinities of radicals (gas phase, 298.15 K, ±0.6 kcal/mol)

| radical | anion | electron affinity (kcal/mol) |
| --- | --- | --- |
| [CH2]C(=O)c1oc(C(=O)OC)cc1C1CC1 | [CH2-]C(=O)c1oc(C(=O)OC)cc1C1CC1 | 53.2 |
| COC(=O)c1cc(C(C)(C)C)oc1[S] | COC(=O)c1cc(C(C)(C)C)oc1[S-] | 60.0 |